**Computed bonds broken and formed (isolated molecules, 298.15 K, bond dissociation enthalpies in kcal/mol, machine-learned potential, ±0.5 kcal/mol)**

COC=CS(C)=O + S (hydrogen sulfide) -> CS(=O)C=COCS + [H][H] (hydrogen)
Broken: C-H in COC=CS(C)=O 98.9, S-H in S (hydrogen sulfide) 90.9
Formed: C-S in CS(=O)C=COCS 72.9, H-H in [H][H] (hydrogen) 104.1
ΔH = 189.8 - 177.0 = 12.8 kcal/mol